# Bond lengths and angles (calculated, isolated molecules, atoms numbered as in the SMILES, hydrogens last)

## O=C1CC[C@H](Br)C[C@H]1Br

{"bond": "O1=C2", "length_angstrom": 1.209}
{"bond": "C2-C3", "length_angstrom": 1.509}
{"bond": "C3-C4", "length_angstrom": 1.535}
{"bond": "C4-C5", "length_angstrom": 1.517}
{"bond": "C5-Br6", "length_angstrom": 1.950}
{"bond": "C5-C7", "length_angstrom": 1.518}
{"bond": "C7-C8", "length_angstrom": 1.523}
{"bond": "C8-Br9", "length_angstrom": 1.959}
{"bond": "C8-C2", "length_angstrom": 1.520}

{"angle": "O1-C2-C3", "value_degrees": 123.7}
{"angle": "O1-C2-C8", "value_degrees": 120.5}
{"angle": "C3-C2-C8", "value_degrees": 115.7}
{"angle": "C2-C3-C4", "value_degrees": 110.7}
{"angle": "C3-C4-C5", "value_degrees": 110.3}
{"angle": "C4-C5-Br6", "value_degrees": 109.7}
{"angle": "C4-C5-C7", "value_degrees": 111.6}
{"angle": "Br6-C5-C7", "value_degrees": 108.9}
{"angle": "C5-C7-C8", "value_degrees": 111.4}
{"angle": "C7-C8-Br9", "value_degrees": 110.7}
{"angle": "C7-C8-C2", "value_degrees": 112.0}
{"angle": "Br9-C8-C2", "value_degrees": 107.3}

## OC[C@H]1CC[C@@H](Br)C1

{"bond": "O1-C2", "length_angstrom": 1.422}
{"bond": "C2-C3", "length_angstrom": 1.512}
{"bond": "C3-C4", "length_angstrom": 1.543}
{"bond": "C4-C5", "length_angstrom": 1.527}
{"bond": "C5-C6", "length_angstrom": 1.519}
{"bond": "C6-Br7", "length_angstrom": 1.969}
{"bond": "C6-C8", "length_angstrom": 1.524}
{"bond": "C8-C3", "length_angstrom": 1.547}

{"angle": "O1-C2-C3", "value_degrees": 108.0}
{"angle": "C2-C3-C4", "value_degrees": 111.4}
{"angle": "C2-C3-C8", "value_degrees": 113.0}
{"angle": "C4-C3-C8", "value_degrees": 105.8}
{"angle": "C3-C4-C5", "value_degrees": 104.9}
{"angle": "C4-C5-C6", "value_degrees": 103.4}
{"angle": "C5-C6-Br7", "value_degrees": 109.7}
{"angle": "C5-C6-C8", "value_degrees": 104.0}
{"angle": "Br7-C6-C8", "value_degrees": 110.6}
{"angle": "C6-C8-C3", "value_degrees": 105.9}

## NC(=O)[C@H]1C(=O)N[C@H]1CC(=O)O

{"bond": "N1-C2", "length_angstrom": 1.350}
{"bond": "C2=O3", "length_angstrom": 1.217}
{"bond": "C2-C4", "length_angstrom": 1.512}
{"bond": "C4-C5", "length_angstrom": 1.538}
{"bond": "C5=O6", "length_angstrom": 1.207}
{"bond": "C5-N7", "length_angstrom": 1.357}
{"bond": "N7-C8", "length_angstrom": 1.467}
{"bond": "C8-C9", "length_angstrom": 1.512}
{"bond": "C9-C10", "length_angstrom": 1.502}
{"bond": "C10=O11", "length_angstrom": 1.206}
{"bond": "C10-O12", "length_angstrom": 1.343}
{"bond": "C8-C4", "length_angstrom": 1.554}

{"angle": "N1-C2-O3", "value_degrees": 124.4}
{"angle": "N1-C2-C4", "value_degrees": 113.6}
{"angle": "O3-C2-C4", "value_degrees": 122.0}
{"angle": "C2-C4-C5", "value_degrees": 117.5}
{"angle": "C2-C4-C8", "value_degrees": 119.3}
{"angle": "C5-C4-C8", "value_degrees": 85.6}
{"angle": "C4-C5-O6", "value_degrees": 134.4}
{"angle": "C4-C5-N7", "value_degrees": 91.4}
{"angle": "O6-C5-N7", "value_degrees": 134.2}
{"angle": "C5-N7-C8", "value_degrees": 96.0}
{"angle": "N7-C8-C9", "value_degrees": 114.2}
{"angle": "N7-C8-C4", "value_degrees": 86.8}
{"angle": "C9-C8-C4", "value_degrees": 117.2}
{"angle": "C8-C9-C10", "value_degrees": 110.8}